Relaxed molecules: calculated positions (Å); atoms in no particular order

Positions:
C1 -1.022 2.997 2.703
C2 0.019 -1.381 -1.015
F3 1.384 -3.260 -2.574
H4 -0.520 -2.065 -1.669
O5 1.406 -1.357 -1.418
C6 1.960 -2.562 -1.586
C7 -0.553 2.274 1.682
C8 -0.500 0.012 -1.158
H9 0.494 2.319 1.414
C10 -1.398 1.397 0.878
H11 -0.494 0.443 -2.152
H12 -2.067 2.964 2.979
H13 -0.370 3.637 3.280
H14 -2.449 1.328 1.141
F15 3.235 -2.400 -1.886
F16 1.878 -3.324 -0.488
H17 -0.051 -1.722 0.015
C18 -0.952 0.701 -0.143

Bonds of each atom but hydrogen, with their lengths:
C1: C7 1.336, H12 1.081, H13 1.081
C2: H4 1.089, O5 1.445, C8 1.493, H17 1.087
F3: C6 1.340
O5: C2 1.445, C6 1.337
C6: F3 1.340, O5 1.337, F15 1.320, F16 1.339
C7: C1 1.336, H9 1.082, C10 1.459
C8: C2 1.493, H11 1.083, C18 1.307
C10: C7 1.459, H14 1.086, C18 1.314
F15: C6 1.320
F16: C6 1.339
C18: C8 1.307, C10 1.314

Double bonds: C1=C7, C8=C18, C10=C18

SMILES: C=CC=C=CCOC(F)(F)F

Atoms in the order of the SMILES: C1, C7, C10, C18, C8, C2, O5, C6, F3, F15, F16

Positions:
C1 -1.453 0.444 1.264
C2 -0.102 -0.532 -0.494
H3 -1.559 -3.000 -1.263
H4 1.244 2.635 3.209
C5 0.336 3.147 2.888
C6 0.052 -1.540 -1.533
O7 2.025 -0.750 -2.741
C8 0.907 0.385 -0.201
O9 -0.683 2.218 2.559
C10 0.753 1.321 0.818
C11 -0.695 -2.629 -1.787
H12 1.555 2.013 1.021
C13 -1.288 -0.482 0.258
H14 -2.366 0.491 1.839
O15 -0.501 -4.331 -3.492
H16 -2.094 -1.169 0.040
C17 -0.141 -3.333 -2.951
H18 -0.057 3.741 3.706
H19 1.822 0.371 -0.772
C20 1.139 -1.528 -2.571
O21 0.972 -2.624 -3.387
C22 -0.428 1.353 1.554
H23 0.563 3.797 2.041

Bonds of each atom but hydrogen, with their lengths:
C1: C13 1.377, H14 1.080, C22 1.400
C2: C6 1.456, C8 1.395, C13 1.405
C5: H4 1.091, O9 1.418, H18 1.085, H23 1.092
C6: C2 1.456, C11 1.345, C20 1.503
O7: C20 1.191
C8: C2 1.395, C10 1.392, H19 1.079
O9: C5 1.418, C22 1.350
C10: C8 1.392, H12 1.079, C22 1.392
C11: H3 1.076, C6 1.345, C17 1.469
C13: C1 1.377, C2 1.405, H16 1.081
O15: C17 1.191
C17: C11 1.469, O15 1.191, O21 1.390
C20: C6 1.503, O7 1.191, O21 1.377
O21: C17 1.390, C20 1.377
C22: C1 1.400, O9 1.350, C10 1.392

Double bonds: C6=C11, O7=C20, O15=C17
Aromatic bonds: C1:C13, C1:C22, C2:C8, C2:C13, C8:C10, C10:C22

SMILES: COc1ccc(C2=CC(=O)OC2=O)cc1

Atoms in the order of the SMILES: C5, O9, C22, C1, C13, C2, C6, C11, C17, O15, O21, C20, O7, C8, C10

Positions:
H1 -0.717 -0.100 1.886
H2 -1.008 2.185 -1.449
N3 -0.239 -2.447 -0.046
C4 1.024 -0.438 0.245
H5 -0.140 0.809 -2.193
O6 -0.225 1.602 1.224
S7 0.498 1.245 0.026
H8 -1.476 0.510 -1.030
H9 1.508 -0.778 -0.665
H10 -1.008 -2.991 0.341
H11 1.758 -0.367 1.051
C12 -0.092 -1.380 0.617
O13 -0.852 -1.040 1.676
C14 -0.654 1.166 -1.305
O15 1.624 2.024 -0.378

Bonds of each atom but hydrogen, with their lengths:
N3: H10 1.018, C12 1.265
C4: S7 1.777, H9 1.085, H11 1.092, C12 1.507
O6: S7 1.444
S7: C4 1.777, O6 1.444, C14 1.762, O15 1.428
C12: N3 1.265, C4 1.507, O13 1.347
O13: H1 0.973, C12 1.347
C14: H2 1.088, H5 1.086, S7 1.762, H8 1.087
O15: S7 1.428

Double bonds: N3=C12, O6=S7, S7=O15

SMILES: CS(=O)(=O)CC(=N)O

Atoms in the order of the SMILES: C14, S7, O6, O15, C4, C12, N3, O13

Positions:
C1 -0.738 -1.049 1.355
O2 0.981 0.472 0.961
H3 -3.083 -0.239 0.498
H4 1.781 3.504 -0.972
H5 -2.974 -1.991 0.219
C6 2.472 1.855 0.170
H7 0.673 2.975 0.277
N8 2.362 0.799 0.881
H9 1.180 1.516 -2.206
N10 -1.167 -0.889 -0.024
H11 -0.842 -1.727 -1.905
H12 3.502 2.178 0.062
H13 -0.771 -2.906 -0.578
H14 0.559 -1.761 -0.831
C15 0.737 -0.747 1.515
C16 -2.613 -1.006 -0.115
N17 0.575 1.888 -1.486
C18 -0.524 -1.877 -0.875
C19 1.355 2.623 -0.497
H20 -2.922 -0.860 -1.148
O21 1.547 -1.454 2.034
H22 -0.900 -2.066 1.738
H23 -1.298 -0.351 1.978
H24 0.104 1.106 -1.047

Bonds of each atom but hydrogen, with their lengths:
C1: N10 1.453, C15 1.514, H22 1.099, H23 1.090
O2: N8 1.421, C15 1.361
C6: N8 1.278, H12 1.085, C19 1.511
N8: O2 1.421, C6 1.278
N10: C1 1.453, C16 1.454, C18 1.454
C15: C1 1.514, O2 1.361, O21 1.194
C16: H3 1.089, H5 1.101, N10 1.454, H20 1.088
N17: H9 1.011, C19 1.458, H24 1.013
C18: N10 1.454, H11 1.088, H13 1.099, H14 1.090
C19: H4 1.088, C6 1.511, H7 1.090, N17 1.458
O21: C15 1.194

Double bonds: C6=N8, C15=O21

SMILES: CN(C)CC(=O)O/N=C\CN

Atoms in the order of the SMILES: C18, N10, C16, C1, C15, O21, O2, N8, C6, C19, N17